Computed geometry and vibrations (isolated molecules, Å, at the energy minimum)

CC(C)(C)[C@H]1CCC[C@@H](C(N)=O)N1CCc1ccccc1, C18H28N2O

Harmonic vibrations (cm^-1): 24, 38, 52, 58, 65, 94, 113, 129, 150, 187, 203, 228, 258, 266, 274, 285, 298, 330, 346, 348, 371, 393, 402, 405, 411, 426, 436, 479, 495, 521, 530, 539, 578, 580, 596, 629, 675, 717, 738, 765, 774, 782, 791, 808, 862, 866, 902, 923, 928, 944, 947, 953, 954, 964, 977, 992, 1006, 1019, 1028, 1031, 1045, 1047, 1050, 1071, 1092, 1100, 1109, 1129, 1144, 1157, 1173, 1193, 1199, 1222, 1234, 1240, 1252, 1265, 1280, 1291, 1306, 1308, 1333, 1335, 1354, 1361, 1364, 1371, 1377, 1388, 1396, 1397, 1402, 1408, 1415, 1427, 1482, 1487, 1487, 1488, 1493, 1497, 1501, 1511, 1512, 1516, 1522, 1533, 1539, 1588, 1632, 1654, 1760, 2917, 2962, 3021, 3027, 3031, 3041, 3042, 3052, 3059, 3062, 3087, 3087, 3097, 3098, 3101, 3113, 3118, 3122, 3134, 3139, 3145, 3163, 3173, 3185, 3193, 3206, 3572, 3716
Zero-point energy: 11.901 eV
Entropy at 298.15 K (vibrations below 60 cm^-1 counted as 60): 610.6 J/(mol K)
Rotational constants (GHz): 0.465, 0.242, 0.207

49
C18H28N2O
C 1.5374 0.3930 1.7148
C -2.2519 1.7769 0.9652
C 1.0347 -0.9981 1.3309
H 0.9048 -2.9514 2.2914
C 2.8881 0.4113 -3.3690
H 4.2362 2.0018 -2.8501
C 3.2209 1.6353 -2.7975
H 0.9895 0.8162 2.5563
H -2.6538 0.7487 -0.7887
H -3.3314 -0.4234 2.9720
H 1.4751 1.0746 0.8662
H -2.9889 -2.0245 2.3384
H 1.5277 -2.4459 -0.2247
H -1.1269 0.3469 2.6258
H -1.8856 -1.3967 -1.4378
H -1.5207 0.9373 -2.4450
H 2.5889 0.3312 2.0002
C -2.7883 -0.9615 2.1966
H -0.1450 -1.5466 -1.3418
H 2.8846 -1.4772 0.3445
C 0.5886 0.6809 -2.6518
C -1.2920 -0.6977 2.3574
H 3.6443 -0.1760 -3.8709
C -3.2712 -0.5210 0.8119
H 1.3297 -1.0145 -3.7377
C 0.9287 1.9168 -2.1039
H 1.7030 -0.7535 -0.7330
H 0.1613 2.5142 -1.6286
C 1.8219 -1.4445 0.0980
C 2.2358 2.3902 -2.1706
N -0.9425 -0.1319 -0.0233
H 2.4547 -2.1352 2.4913
H -0.9898 3.3057 1.3916
N -1.0981 2.4748 0.8385
H -0.9120 -1.2897 3.1852
C -0.8002 0.1212 -2.5156
H -0.2919 1.9700 0.5126
C 1.3760 -1.9803 2.4585
C -0.9546 -0.8239 -1.3190
C -0.5047 -1.0257 1.0874
C 1.5819 -0.0581 -3.2959
H -4.2537 -0.0583 0.8631
H -3.3497 -1.3801 0.1434
C -2.2803 0.4567 0.1953
H 2.4833 3.3498 -1.7377
O -3.2277 2.1874 1.5670
H -0.7521 -2.0668 0.8180
H -1.0534 -0.4428 -3.4158
H 1.0694 -1.6158 3.4369

CC(C)(C)[C@H]1CCC[C@H]([C@H](N)CO)[C@@]1(Br)NO, C12H25BrN2O2

Harmonic vibrations (cm^-1): 48, 55, 75, 105, 124, 131, 144, 175, 190, 203, 212, 234, 249, 266, 283, 301, 309, 324, 326, 336, 348, 364, 376, 396, 411, 425, 460, 493, 510, 539, 556, 578, 611, 635, 689, 730, 761, 814, 826, 857, 872, 899, 900, 917, 951, 954, 964, 984, 995, 1045, 1047, 1073, 1075, 1082, 1093, 1113, 1130, 1154, 1158, 1171, 1198, 1219, 1250, 1252, 1259, 1287, 1294, 1302, 1316, 1340, 1349, 1360, 1379, 1385, 1394, 1399, 1403, 1406, 1409, 1436, 1438, 1452, 1460, 1486, 1489, 1491, 1495, 1500, 1510, 1515, 1519, 1521, 1523, 1529, 1655, 2997, 2999, 3030, 3035, 3039, 3047, 3050, 3057, 3067, 3080, 3091, 3102, 3106, 3107, 3111, 3113, 3118, 3124, 3126, 3146, 3508, 3533, 3552, 3598, 3758
Zero-point energy: 10.214 eV
Entropy at 298.15 K (vibrations below 60 cm^-1 counted as 60): 577.6 J/(mol K)
Rotational constants (GHz): 0.469, 0.298, 0.260

42
C12H25BrN2O2
O -2.2260 1.1682 1.7967
C 0.5720 0.2617 2.7508
O -3.4436 -2.8659 -1.7700
H 1.9535 2.2972 -0.6116
H 2.2343 0.0175 -1.3742
H 3.0932 0.6737 0.4487
H -2.8495 -3.6250 -1.8000
H 0.4038 -1.2013 -0.1151
C -0.8597 0.4163 0.0477
H -0.4972 0.1041 -2.6996
H 3.0774 -0.0081 2.0677
H 2.2525 2.9289 1.3754
H 0.6295 -1.2400 -2.5917
H 1.2915 0.1893 3.5683
C -1.3951 -1.9743 -0.8832
H -2.6205 1.7377 1.1089
H -2.4935 -0.4946 0.7825
Br -2.1310 1.6595 -1.2462
H -0.2400 -3.0487 -2.2059
C 1.4117 0.5895 -1.8009
C 1.2466 0.9923 1.5873
C 0.2797 1.3876 0.3997
C 2.4683 0.1626 1.1790
H -2.2529 -1.5190 -2.8072
H 2.4933 2.1410 2.9330
H 0.2681 -0.7482 2.4820
H 2.2007 -0.8159 0.7815
H 0.9465 2.9085 2.5655
C 0.2503 -0.3647 -2.0616
H -0.3042 0.7938 3.1120
N -0.7617 -3.2090 -1.3542
C 1.7655 2.3266 2.1423
H -3.1856 -0.8832 -1.4597
H -0.1186 -3.5794 -0.6683
C -2.5981 -1.7361 -1.7893
H 1.7729 0.9895 -2.7495
C 1.0452 1.7608 -0.8856
C -0.3989 -0.8032 -0.7497
H -0.2185 2.2908 0.7506
N -1.7154 0.0767 1.0843
H 0.4339 2.4632 -1.4493
H -1.7802 -2.2205 0.1091

CC(C)(C)[C@H]1CCC[C@H]([C@@H](N)CO)[C@@]1(Br)NO, C12H25BrN2O2

Harmonic vibrations (cm^-1): 33, 62, 80, 112, 118, 143, 157, 173, 204, 216, 223, 255, 261, 276, 301, 315, 329, 337, 347, 350, 368, 369, 384, 403, 415, 427, 456, 472, 494, 501, 523, 570, 616, 658, 667, 732, 765, 847, 863, 874, 894, 900, 923, 942, 950, 955, 961, 984, 1003, 1017, 1041, 1051, 1057, 1070, 1076, 1090, 1110, 1121, 1148, 1164, 1187, 1202, 1221, 1244, 1249, 1255, 1269, 1297, 1312, 1331, 1344, 1358, 1363, 1372, 1378, 1384, 1388, 1403, 1407, 1410, 1422, 1441, 1443, 1482, 1486, 1492, 1496, 1500, 1503, 1514, 1516, 1520, 1527, 1534, 1666, 2993, 3015, 3029, 3032, 3032, 3038, 3043, 3061, 3069, 3085, 3095, 3098, 3101, 3109, 3113, 3114, 3125, 3128, 3153, 3185, 3490, 3508, 3597, 3793, 3805
Zero-point energy: 10.221 eV
Entropy at 298.15 K (vibrations below 60 cm^-1 counted as 60): 570.1 J/(mol K)
Rotational constants (GHz): 0.423, 0.339, 0.297

42
C12H25BrN2O2
H 2.2081 0.7791 -3.1697
C -0.3921 -0.3049 1.2198
H 0.5252 3.6075 0.3312
C 1.1741 0.5142 3.1149
H 1.2941 0.4203 4.2006
C -0.1740 -0.0908 2.7348
H 0.4543 -0.9000 0.8791
H -1.0779 -1.8657 3.3064
N -0.1783 -1.4145 3.3851
C -0.6665 0.6744 -1.1692
O 0.8316 2.8994 -0.2425
H -0.9626 0.5675 3.1151
C -0.0162 -0.5431 -3.2987
C 0.5395 0.0740 -2.0074
H 2.0530 1.6329 -1.6408
H 0.8313 -1.8742 -1.0252
H -2.7852 0.5161 -0.9158
H 2.1451 -1.3407 -2.0612
H -1.2169 -2.0929 -0.8950
C 1.4912 1.1914 -2.4580
H 1.2231 1.5621 2.8533
H 1.6114 1.2342 0.4423
H -2.2072 -0.3074 -2.3338
H 0.9457 1.9959 -2.9510
H -0.5994 -1.4438 -3.1123
H -2.9249 -1.9065 -0.5723
O 2.2500 -0.1293 2.4468
H -2.5131 -0.6104 1.4300
H -1.5590 -2.0913 1.4845
C -1.6645 -1.1327 0.9797
N 0.7674 1.7696 0.6244
C 1.4031 -1.0018 -1.3360
H -0.8401 1.6539 -1.6181
H 2.1437 -1.0709 2.6156
C -1.9600 -1.4034 -0.4900
Br -1.9013 2.1509 0.9733
H -0.0148 -1.2874 4.3763
H -0.6405 0.1670 -3.8424
C -0.3924 0.9603 0.3349
C -1.9780 -0.1135 -1.2898
H 0.8177 -0.8167 -3.9456
H 1.9553 -0.6288 -0.4731